## Reaction enthalpies from bond strengths, calculated (isolated molecules, 298.15 K, bond dissociation enthalpies in kJ/mol, from a machine-learned potential, ±2 kJ/mol)

CCNCC(C)(C)C + hydrogen fluoride, F -> CCF + CC(C)(C)CN; broken C-N in CCNCC(C)(C)C 340, F-H in hydrogen fluoride, F 570; formed C-F in CCF 473, N-H in CC(C)(C)CN 414; ΔH 910 - 887 = 23 kJ/mol